# Reaction enthalpies from bond strengths, computed (isolated molecules, 298.15 K, bond dissociation enthalpies in kcal/mol, ±0.4 kcal/mol)

CCC(Cl)CN + hydrogen bromide, Br -> CC(Br)C(Cl)CN + hydrogen, [H][H]
Broken: C-H in CCC(Cl)CN 97.7, Br-H in hydrogen bromide, Br 87.2
Formed: C-Br in CC(Br)C(Cl)CN 68.6, H-H in hydrogen, [H][H] 104.1
ΔH = 184.9 - 172.7 = 12.2 kcal/mol

CCCC(CN)C1CO1 + water, O -> hydroxyoxirane, OC1CO1 + CCCCCN
Broken: C-C in CCCC(CN)C1CO1 95.4, O-H in water, O 118.6
Formed: C-O in hydroxyoxirane, OC1CO1 105.5, C-H in CCCCCN 99.1
ΔH = 214.0 - 204.6 = 9.4 kcal/mol

COC(C)CN + methane, C -> ethane, CC + CC(O)CN
Broken: C-O in COC(C)CN 83.4, C-H in methane, C 104.7
Formed: C-C in ethane, CC 90.0, O-H in CC(O)CN 107.5
ΔH = 188.1 - 197.5 = -9.4 kcal/mol